Enthalpies of homolysis of C=CC=NC(C)(C)C, calculated (isolated molecules, 298.15 K, some bonds left out, ±0.5 kcal/mol):

| bond | radicals formed | enthalpy of homolysis (kcal/mol) |
| --- | --- | --- |
| C-N | C=CC=[N] + C[C](C)C | 74.2 |
| C-C | C=CC=N[C](C)C + [CH3] | 67.8 |
| C-H | [CH]=CC=NC(C)(C)C + [H] | 111.7 |
| C-H | C=[C]C=NC(C)(C)C + [H] | 111.7 |
| C-H | C=C[C]=NC(C)(C)C + [H] | 93.3 |
| C-H | [CH2]C(C)(C)N=CC=C + [H] | 101.3 |